Conformers of COc1c(CO)cccc1/N=N/[C@@H]1CCCCC[C@@H](S)C1, computed (gas phase, atoms numbered as in the SMILES, hydrogens last, machine-learned potential, ±0.004 eV)

| conformer | shape | energy above the lowest (eV) |
| --- | --- | --- |
| 1 | C1-O2-C3-C4 118°; C3-C4-C5-O6 62°; C4-C5-O6-H27 -60°; C9-C10-N11-N12 -18°; N11-N12-C13-C14 -115° | 0.000 |
| 2 | C1-O2-C3-C4 108°; C3-C4-C5-O6 173°; C4-C5-O6-H27 -70°; C9-C10-N11-N12 -23°; N11-N12-C13-C14 -126° | 0.074 |
| 3 | C1-O2-C3-C4 -152°; C3-C4-C5-O6 173°; C4-C5-O6-H27 -71°; C9-C10-N11-N12 -27°; N11-N12-C13-C14 -122° | 0.090 |
| 4 | C1-O2-C3-C4 109°; C3-C4-C5-O6 61°; C4-C5-O6-H27 -59°; C9-C10-N11-N12 25°; N11-N12-C13-C14 -101° | 0.107 |
| 5 | C1-O2-C3-C4 137°; C3-C4-C5-O6 -179°; C4-C5-O6-H27 -177°; C9-C10-N11-N12 -18°; N11-N12-C13-C14 -134° | 0.107 |